Geometry (computed, gas phase, Å, at the energy minimum)

29
C8H16NO3P
H 2.07 1.64 -1.98
H 3.45 0.55 -2.11
H 2.35 0.51 1.76
C -0.30 -0.02 1.98
C 2.52 0.87 0.75
H -2.08 0.57 -2.02
C -0.66 -0.65 0.68
H 0.17 1.84 -1.17
C 2.36 0.59 -2.01
H -2.53 0.42 0.53
H 0.80 -0.64 4.66
H 3.59 0.97 0.60
O -0.35 -0.54 -1.73
C -2.18 -0.61 0.47
H -2.66 -1.17 1.28
H -1.90 -0.93 -2.94
H -2.27 -2.26 -0.91
C 0.06 0.03 -0.50
H 1.92 0.11 -2.88
N 0.19 -0.75 2.91
H -0.46 1.04 2.14
O 0.45 0.02 4.05
C -1.76 -0.48 -1.97
O -0.28 1.40 -0.44
H -0.33 -1.69 0.70
H -3.60 -1.12 -1.08
P 1.91 -0.34 -0.49
C -2.53 -1.20 -0.89
H 2.05 1.85 0.63
SMILES: CP(C)[C@@]1(O)OCCC[C@@H]1/C=N/O

29
C8H16NO3P
C -0.56 0.31 0.10
H -1.34 -2.75 0.93
C -0.92 -1.78 1.18
H 2.15 -0.52 2.06
C -0.10 -0.12 -2.68
H 0.75 2.51 1.01
O 3.46 1.01 0.18
C -2.56 0.87 -1.81
H -0.32 0.17 -3.71
H 1.09 -2.42 0.87
C 0.90 0.32 0.53
H -2.21 1.05 0.81
C 0.52 -1.88 1.63
H -2.81 1.13 -2.84
C 1.09 -0.49 1.82
H 0.99 -0.17 -2.58
H 4.31 1.43 0.09
H -3.16 1.52 -1.17
H -0.53 -1.09 -2.47
H -1.53 -1.33 1.97
O -1.28 1.03 1.08
H -2.83 -0.17 -1.63
O -1.05 -1.00 -0.01
C 1.42 1.72 0.70
H 1.48 -0.16 -0.26
N 2.64 2.09 0.57
H 0.58 -2.46 2.55
P -0.77 1.17 -1.56
H 0.58 0.02 2.64
SMILES: CP(C)[C@@]1(O)OCCC[C@@H]1/C=N\O

29
C8H16NO3P
H 3.99 -0.48 -1.20
C -0.76 0.55 0.33
H -0.82 -3.30 0.48
H -2.87 0.47 0.79
H 1.50 1.82 -1.81
C 1.96 1.89 -0.83
H -2.45 -0.14 -0.82
P 2.04 0.26 0.01
C -2.07 -1.55 0.76
H -1.87 -1.55 1.84
H -1.72 3.39 2.34
C 0.29 -0.33 -0.35
H -0.80 1.50 -0.19
O -1.55 2.69 1.71
C -2.14 -0.13 0.23
H -3.03 -2.06 0.62
H 2.80 -1.77 -1.08
H 1.39 2.60 -0.22
H 0.19 0.07 2.32
H 2.97 2.28 -0.93
C -0.98 -2.32 0.05
O -0.05 -0.33 -1.72
C 2.93 -0.70 -1.27
C -0.41 0.79 1.77
H 0.57 -0.90 -2.17
N -0.77 1.79 2.47
H -1.23 -2.43 -1.01
H 2.60 -0.46 -2.29
O 0.28 -1.65 0.16
SMILES: CP(C)[C@@]1(O)OCCC[C@H]1/C=N\O

37
C10H18BrFN5OP
C -1.64 1.21 0.47
N -1.06 2.53 0.33
H -2.77 -1.50 -1.65
H 1.14 4.68 0.86
C 1.66 -1.00 1.03
H 3.73 -0.73 3.40
C -0.64 -1.58 0.83
H 0.91 0.89 0.50
C -0.32 -0.66 -0.39
H 3.46 -0.15 1.04
C -1.44 3.54 -0.48
H -1.65 -1.39 1.19
N 2.75 -0.42 1.71
H 3.90 -1.96 2.32
H 0.24 -0.49 2.52
P -0.33 -1.72 -1.94
N 0.08 2.88 0.98
N 3.25 -1.29 2.71
C 1.05 -0.06 -0.01
H 0.29 0.08 -3.48
H -2.72 1.33 0.46
H -1.43 0.19 -3.03
C -0.61 -0.49 -3.27
C 0.45 -1.34 1.88
H -2.31 -2.80 -2.77
H 0.65 -2.21 2.51
F 2.05 -2.19 0.38
H -0.60 -2.62 0.51
Br 2.28 0.36 -1.45
H -1.32 0.83 1.44
N -0.61 4.55 -0.38
H -2.32 3.48 -1.10
H -2.18 -3.06 -1.04
H -0.87 -1.05 -4.17
C -2.07 -2.32 -1.82
C 0.30 4.10 0.53
O -1.31 0.36 -0.59
SMILES: CP(C)[C@@]1(OCn2cncn2)CC[C@](F)(NN)[C@H]1Br

49
C17H26ClO3PS
H -0.29 -2.56 2.29
C -3.92 -2.26 -0.12
H -4.24 -2.44 -1.15
C 3.71 0.77 -1.22
H 3.23 2.62 1.92
H 1.84 3.55 -1.11
C -1.72 -3.26 0.92
H 3.43 0.29 -2.15
C -0.91 -0.16 -0.11
C 2.65 0.46 -0.16
C -0.26 3.48 0.78
H 1.73 2.37 -2.39
H 2.58 3.96 0.95
C -2.90 -3.28 0.25
C -0.98 -2.12 1.57
Cl -4.67 0.31 -0.44
C 2.34 3.22 1.71
O -0.66 1.79 -1.82
C 1.51 1.49 -0.40
H 4.11 2.65 -2.27
H -2.21 -6.37 -0.09
H 0.15 4.17 0.04
O 0.69 -0.25 -2.20
C 3.62 2.28 -1.37
C -2.14 -5.33 0.19
H -0.50 4.04 1.68
H -3.13 -0.61 1.01
C -0.14 -1.26 0.61
H -2.38 0.13 -1.66
H 0.65 -0.79 1.20
S 0.14 0.72 -1.29
H 2.07 3.74 2.63
H 4.09 2.77 -0.51
H 4.70 0.41 -0.93
H -0.31 -4.98 1.31
H -1.22 0.61 0.60
C 2.11 2.54 -1.38
H -4.80 -2.34 0.51
H -1.65 -1.49 2.15
H -1.18 3.06 0.38
C -1.23 -4.61 0.87
P 0.92 2.16 1.26
O -3.17 -4.54 -0.21
C -3.36 -0.85 -0.02
H 0.33 -1.91 -0.13
H -1.88 -1.54 -1.45
C -2.13 -0.62 -0.92
H 3.06 0.60 0.85
H 2.30 -0.57 -0.22
SMILES: CP(C)C1(S(=O)(=O)[C@@H]2CCc3ccoc3C[C@H](Cl)C2)CCCC1